Molecules relaxed and distorted: calculated positions (Å); atoms in the order of the SMILES, hydrogens last

O=C1C[C@@H](C(F)(F)F)N1

Relaxed:
13
positions
O -1.704 1.447 -1.821
C -1.011 0.960 -0.978
C -1.229 0.107 0.284
C 0.302 0.211 0.469
C 1.059 -1.093 0.393
F 2.369 -0.872 0.225
F 0.652 -1.861 -0.616
F 0.906 -1.789 1.524
N 0.348 0.983 -0.758
H -1.817 0.599 1.053
H -1.608 -0.891 0.088
H 0.633 0.740 1.361
H 1.101 1.460 -1.224

4.192 eV higher:
13
positions
O -1.816 1.385 -1.906
C -1.066 0.771 -1.156
C -1.298 0.091 0.305
C 0.269 0.270 0.489
C 1.193 -1.072 0.396
F 2.305 -0.921 0.122
F 0.742 -1.703 -0.700
F 0.841 -1.736 1.472
N 0.395 0.920 -0.875
H -1.957 0.476 1.030
H -1.628 -0.737 0.153
H 0.715 0.820 1.533
H 1.004 1.427 -1.253

O=C(/C=C/c1ccc(F)cc1)OCC1CCC1

Relaxed:
32
positions
O -2.119 1.428 0.583
C -1.198 0.655 0.478
C -0.182 0.660 -0.592
C -0.240 1.589 -1.556
C 0.682 1.744 -2.678
C 1.760 0.877 -2.904
C 2.613 1.064 -3.979
C 2.382 2.132 -4.832
F 3.208 2.314 -5.874
C 1.331 3.010 -4.649
C 0.485 2.805 -3.566
O -0.963 -0.344 1.347
C -1.898 -0.436 2.436
C -1.481 -1.583 3.315
C -1.260 -2.981 2.693
C -0.081 -3.175 3.672
C -0.033 -1.641 3.854
H 0.582 -0.101 -0.544
H -1.052 2.305 -1.495
H 1.934 0.046 -2.236
H 3.446 0.403 -4.163
H 1.188 3.827 -5.338
H -0.343 3.481 -3.403
H -1.896 0.510 2.978
H -2.896 -0.586 2.024
H -2.192 -1.648 4.140
H -2.085 -3.689 2.738
H -0.912 -2.894 1.666
H 0.812 -3.667 3.294
H -0.401 -3.673 4.585
H 0.151 -1.249 4.852
H 0.656 -1.180 3.150

7.923 eV higher:
32
positions
O -2.147 1.341 0.572
C -1.206 0.695 0.443
C -0.281 0.616 -0.539
C -0.310 1.430 -1.544
C 0.688 1.815 -2.564
C 1.758 0.916 -2.825
C 2.591 0.912 -3.969
C 2.396 2.178 -4.808
F 3.158 2.346 -5.828
C 1.227 3.008 -4.621
C 0.448 2.864 -3.573
O -0.963 -0.364 1.270
C -2.014 -0.449 2.387
C -1.627 -1.630 3.425
C -1.255 -3.007 2.735
C 0.080 -3.196 3.625
C 0.107 -1.489 3.871
H 0.566 0.021 -0.470
H -1.036 2.406 -1.547
H 1.997 0.001 -2.283
H 3.450 0.475 -4.156
H 1.116 3.850 -5.271
H -0.309 3.591 -3.392
H -2.000 0.445 2.930
H -2.780 -0.522 2.125
H -2.233 -1.696 4.180
H -2.012 -3.696 2.637
H -0.890 -2.810 1.808
H 0.909 -3.627 3.404
H -0.303 -3.599 4.619
H 0.190 -1.145 4.885
H 0.650 -1.157 3.146

C=CCC(=O)[C@@H](O)c1ccc(C(F)(F)F)cc1

6.708 eV higher:
28
positions
C -2.164 -0.055 -2.908
C -1.658 1.138 -2.531
C -1.264 1.856 -1.331
C 0.182 2.011 -1.240
O 0.822 3.218 -1.328
C 1.304 0.889 -1.226
O 2.631 1.291 -1.228
C 0.939 0.102 0.016
C 0.299 -1.167 -0.203
C -0.014 -1.918 1.093
C 0.377 -1.401 2.403
C 0.106 -2.192 3.413
F -0.810 -3.292 3.291
F -0.243 -1.448 4.486
F 1.188 -3.072 3.851
C 0.960 -0.310 2.334
C 1.184 0.469 1.267
H -2.524 -0.755 -1.909
H -2.390 -0.419 -4.075
H -1.362 1.527 -3.541
H -1.681 1.001 -0.601
H -1.987 2.644 -1.184
H 1.015 0.309 -2.115
H 2.342 2.302 -1.340
H -0.124 -1.524 -1.248
H -0.446 -2.855 0.810
H 1.349 0.047 3.384
H 1.755 1.415 1.398

Relaxed:
28
positions
C -2.179 -0.105 -2.838
C -1.626 1.098 -2.701
C -1.299 1.727 -1.375
C 0.171 2.061 -1.273
O 0.581 3.201 -1.255
C 1.186 0.914 -1.218
O 2.480 1.443 -1.205
C 0.925 0.053 -0.003
C 0.273 -1.170 -0.123
C -0.001 -1.938 1.003
C 0.382 -1.476 2.254
C 0.138 -2.307 3.478
F -0.825 -3.215 3.287
F -0.223 -1.555 4.524
F 1.239 -2.978 3.848
C 1.045 -0.257 2.385
C 1.314 0.504 1.258
H -2.426 -0.710 -1.976
H -2.408 -0.507 -3.814
H -1.395 1.687 -3.582
H -1.570 1.044 -0.570
H -1.845 2.661 -1.250
H 1.032 0.304 -2.116
H 2.370 2.404 -1.252
H -0.017 -1.527 -1.103
H -0.503 -2.889 0.908
H 1.341 0.092 3.363
H 1.840 1.443 1.347

O[C@@H](CCc1ccccc1)C1CCC1

2.346 eV higher:
32
positions
O -1.758 -0.050 -1.402
C -0.784 -0.572 -0.670
C -1.320 -0.591 0.778
C -1.669 0.573 1.406
C -0.560 1.570 1.502
C -0.427 2.641 0.579
C 0.697 3.501 0.631
C 1.595 3.276 1.535
C 1.519 2.231 2.561
C 0.479 1.385 2.483
C -0.370 -1.886 -1.349
C 0.272 -1.845 -2.679
C 1.282 -2.904 -2.190
C 0.953 -2.558 -0.713
H -1.590 0.076 -2.334
H 0.138 0.136 -0.600
H -2.156 -1.401 0.747
H -0.448 -1.213 1.305
H -2.484 1.036 0.873
H -2.107 0.350 2.436
H -1.234 2.742 -0.128
H 0.718 4.287 -0.024
H 2.459 4.004 1.636
H 2.298 2.032 3.222
H 0.413 0.573 3.207
H -1.227 -2.581 -1.206
H -0.320 -2.098 -3.482
H 0.716 -0.925 -2.836
H 0.911 -3.897 -2.383
H 2.331 -2.906 -2.498
H 0.803 -3.323 0.031
H 1.682 -1.678 -0.336

Relaxed:
32
positions
O -1.907 -0.003 -1.402
C -0.830 -0.576 -0.660
C -1.309 -0.730 0.768
C -1.706 0.598 1.420
C -0.557 1.565 1.501
C -0.442 2.618 0.594
C 0.642 3.488 0.645
C 1.633 3.314 1.605
C 1.531 2.265 2.513
C 0.444 1.401 2.460
C -0.394 -1.890 -1.260
C 0.247 -1.866 -2.669
C 1.248 -2.937 -2.183
C 0.910 -2.531 -0.732
H -1.630 0.061 -2.318
H 0.027 0.112 -0.678
H -2.166 -1.407 0.772
H -0.512 -1.200 1.349
H -2.519 1.044 0.847
H -2.085 0.399 2.424
H -1.210 2.750 -0.157
H 0.713 4.303 -0.062
H 2.475 3.990 1.647
H 2.294 2.125 3.267
H 0.367 0.589 3.174
H -1.222 -2.602 -1.228
H -0.380 -2.105 -3.525
H 0.749 -0.912 -2.846
H 0.889 -3.939 -2.407
H 2.282 -2.848 -2.509
H 0.827 -3.316 0.015
H 1.592 -1.762 -0.366